# Conformers of CC(=O)N[C@@]1(NO)C[C@@H]2C[C@@H](OC(F)(F)F)[C@@H](C)[C@@H]2[C@H](S)S1 (computed, isolated molecules, atoms numbered as in the SMILES, hydrogens last, ±0.4 kJ/mol)

conformer: shape | relative energy (kJ/mol)
- 1: C1-C2-N4-C5 173°; C2-N4-C5-N6 -53°; N4-C5-N6-O7 -55°; C5-N6-O7-H28 -123°; C10-C11-O12-C13 -109°; hydrogen bond N6-H···O3 2.19 Å | 0.00
- 2: C1-C2-N4-C5 173°; C2-N4-C5-N6 -48°; N4-C5-N6-O7 -50°; C5-N6-O7-H28 -109°; C10-C11-O12-C13 -105°; hydrogen bond N6-H···O3 2.15 Å | 1.19
- 3: C1-C2-N4-C5 174°; C2-N4-C5-N6 65°; N4-C5-N6-O7 -174°; C5-N6-O7-H28 -123°; C10-C11-O12-C13 -104°; hydrogen bond N6-H···O3 2.18 Å | 8.93
- 4: C1-C2-N4-C5 169°; C2-N4-C5-N6 9°; N4-C5-N6-O7 64°; C5-N6-O7-H28 -79°; C10-C11-O12-C13 -142°; N4 on C5 equatorial; N6 on C5 axial; C10 on C9 axial; C17 on C19 equatorial; S21 on C20 axial; hydrogen bond O7-H···O3 1.83 Å | 15.89